## Vibrations of N#C[C@](N)(CB(O)O)c1ccc(N)cc1, C9H12BN3O2, computed (isolated molecules, harmonic)

Vibrational wavenumbers, cm⁻¹: 33, 42, 84, 107, 125, 131, 193, 239, 260, 288, 293, 336, 373, 391, 398, 412, 422, 449, 457, 524, 533, 593, 601, 606, 623, 650, 701, 744, 800, 822, 833, 836, 855, 857, 943, 958, 976, 981, 1032, 1036, 1054, 1098, 1104, 1147, 1152, 1182, 1207, 1229, 1274, 1314, 1330, 1362, 1363, 1401, 1450, 1466, 1469, 1560, 1632, 1652, 1658, 1677, 2273, 3019, 3103, 3172, 3177, 3188, 3212, 3485, 3570, 3573, 3629, 3677, 3850
Zero-point energy: 563.7 kJ/mol
Entropy at 298.15 K (vibrations below 60 cm^-1 counted as 60): 496.1 J/(mol K)
Rotational constants (GHz): 0.774, 0.452, 0.355